## Calculated conformers (isolated molecules, atoms numbered as in the SMILES, hydrogens last, from a machine-learned potential, ±0.1 kcal/mol)

### C/C(O)=C\C(=O)CF

{"conformer": "1", "shape": "C1-C2-O3-H12 179°; C2-C4-C5-O6 -5°; C4-C5-C7-F8 -3°", "energy_above_the_lowest_kcal_per_mol": 0.00}
{"conformer": "2", "shape": "C1-C2-O3-H12 0°; C2-C4-C5-O6 0°; C4-C5-C7-F8 1°", "energy_above_the_lowest_kcal_per_mol": 1.15}
{"conformer": "3", "shape": "C1-C2-O3-H12 -179°; C2-C4-C5-O6 1°; C4-C5-C7-F8 -180°", "energy_above_the_lowest_kcal_per_mol": 2.31}
{"conformer": "4", "shape": "C1-C2-O3-H12 -1°; C2-C4-C5-O6 1°; C4-C5-C7-F8 179°", "energy_above_the_lowest_kcal_per_mol": 2.77}
{"conformer": "5", "shape": "C1-C2-O3-H12 178°; C2-C4-C5-O6 158°; C4-C5-C7-F8 -34°", "energy_above_the_lowest_kcal_per_mol": 4.27}

### COc1cc(Cl)nc(C(C)(C)C)c1

{"conformer": "1", "shape": "C1-O2-C3-C4 0°; N7-C8-C9-C10 -180°", "energy_above_the_lowest_kcal_per_mol": 0.00}
{"conformer": "2", "shape": "C1-O2-C3-C4 180°; N7-C8-C9-C10 -180°", "energy_above_the_lowest_kcal_per_mol": 0.51}
{"conformer": "3", "shape": "C1-O2-C3-C4 0°; N7-C8-C9-C10 -120°", "energy_above_the_lowest_kcal_per_mol": 1.32}
{"conformer": "4", "shape": "C1-O2-C3-C4 180°; N7-C8-C9-C10 0°", "energy_above_the_lowest_kcal_per_mol": 1.52}

### COC1(S(=O)(=O)c2nn[nH]n2)CCCCC1

{"conformer": "1", "shape": "C1-O2-C3-S4 -76°; O2-C3-S4-O5 -154°; C3-S4-C7-N8 91°; O2 on C3 axial; S4 on C3 equatorial", "energy_above_the_lowest_kcal_per_mol": 0.00}
{"conformer": "2", "shape": "C1-O2-C3-S4 -80°; O2-C3-S4-O5 -154°; C3-S4-C7-N8 -80°; O2 on C3 equatorial; S4 on C3 axial", "energy_above_the_lowest_kcal_per_mol": 1.63}
{"conformer": "3", "shape": "C1-O2-C3-S4 79°; O2-C3-S4-O5 -73°; C3-S4-C7-N8 -93°; O2 on C3 equatorial; S4 on C3 axial", "energy_above_the_lowest_kcal_per_mol": 1.67}
{"conformer": "4", "shape": "C1-O2-C3-S4 73°; O2-C3-S4-O5 50°; C3-S4-C7-N8 69°; O2 on C3 axial; S4 on C3 equatorial", "energy_above_the_lowest_kcal_per_mol": 2.91}
{"conformer": "5", "shape": "C1-O2-C3-S4 71°; O2-C3-S4-O5 155°; C3-S4-C7-N8 85°; O2 on C3 axial; S4 on C3 equatorial", "energy_above_the_lowest_kcal_per_mol": 3.66}

### O=C[C@H]1CCN(O)C(=O)C1

{"conformer": "1", "shape": "O1-C2-C3-C4 3°; C5-N6-O7-H17 -163°; hydrogen bond O7-H···O9 1.91 Å", "energy_above_the_lowest_kcal_per_mol": 0.00}
{"conformer": "2", "shape": "O1-C2-C3-C4 115°; C5-N6-O7-H17 -159°; hydrogen bond O7-H···O9 1.91 Å", "energy_above_the_lowest_kcal_per_mol": 0.83}
{"conformer": "3", "shape": "O1-C2-C3-C4 -3°; C5-N6-O7-H17 150°; hydrogen bond O7-H···O9 1.94 Å", "energy_above_the_lowest_kcal_per_mol": 3.68}
{"conformer": "4", "shape": "O1-C2-C3-C4 -142°; C5-N6-O7-H17 -146°; hydrogen bond O7-H···O9 1.92 Å", "energy_above_the_lowest_kcal_per_mol": 4.45}

### O=S(=O)(N[C@]12CCCC[C@]13CCO[C@@H]32)[C@H]1CSCC[C@H]2CCO[C@@H]21

{"conformer": "1", "shape": "O1-S2-N4-C5 110°; S2-N4-C5-C6 79°; O1-S2-C15-C16 -84°", "energy_above_the_lowest_kcal_per_mol": 0.00}
{"conformer": "2", "shape": "O1-S2-N4-C5 142°; S2-N4-C5-C6 -77°; O1-S2-C15-C16 -81°; hydrogen bond N4-H···O23 2.15 Å", "energy_above_the_lowest_kcal_per_mol": 0.10}
{"conformer": "3", "shape": "O1-S2-N4-C5 162°; S2-N4-C5-C6 65°; O1-S2-C15-C16 -78°; hydrogen bond N4-H···O23 2.15 Å", "energy_above_the_lowest_kcal_per_mol": 0.71}
{"conformer": "4", "shape": "O1-S2-N4-C5 148°; S2-N4-C5-C6 -81°; O1-S2-C15-C16 -77°; hydrogen bond N4-H···O23 2.11 Å", "energy_above_the_lowest_kcal_per_mol": 1.38}
{"conformer": "5", "shape": "O1-S2-N4-C5 -91°; S2-N4-C5-C6 61°; O1-S2-C15-C16 147°; hydrogen bond N4-H···O23 2.30 Å", "energy_above_the_lowest_kcal_per_mol": 3.36}

### O=S(=O)(N[C@]12CCCC[C@@]13CCO[C@H]32)[C@H]1CSCC[C@@H]2CCO[C@H]21

{"conformer": "1", "shape": "O1-S2-N4-C5 49°; S2-N4-C5-C6 -80°; O1-S2-C15-C16 49°; N4 on C5 axial; C14 on C5 equatorial; C11 on C10 axial; C14 on C10 equatorial; hydrogen bond N4-H···O23 2.24 Å", "energy_above_the_lowest_kcal_per_mol": 0.00}
{"conformer": "2", "shape": "O1-S2-N4-C5 164°; S2-N4-C5-C6 -78°; O1-S2-C15-C16 -78°", "energy_above_the_lowest_kcal_per_mol": 3.47}
{"conformer": "3", "shape": "O1-S2-N4-C5 168°; S2-N4-C5-C6 -103°; O1-S2-C15-C16 -41°; N4 on C5 axial; C14 on C5 equatorial; C11 on C10 axial; C14 on C10 equatorial", "energy_above_the_lowest_kcal_per_mol": 4.00}
{"conformer": "4", "shape": "O1-S2-N4-C5 16°; S2-N4-C5-C6 -74°; O1-S2-C15-C16 -37°; N4 on C5 axial; C14 on C5 equatorial; C11 on C10 axial; C14 on C10 equatorial", "energy_above_the_lowest_kcal_per_mol": 5.11}
{"conformer": "5", "shape": "O1-S2-N4-C5 -79°; S2-N4-C5-C6 -92°; O1-S2-C15-C16 -176°; N4 on C5 axial; C14 on C5 equatorial; C11 on C10 axial; C14 on C10 equatorial; hydrogen bond N4-H···O23 1.99 Å", "energy_above_the_lowest_kcal_per_mol": 5.58}